**Computed deprotonation enthalpies of COC(=O)c1ccccc1S (isolated molecules, 298.15 K, ±0.02 eV)**

ion formed           atom  deprotonation enthalpy (eV)
COC(=O)c1ccccc1[S-]  S     14.690